# Vibrations of COC(=O)BCc1ccc(C#N)cc1, C10H10BNO2 (calculated, isolated molecules, harmonic)

Harmonic vibrations (cm^-1): 18, 31, 43, 74, 111, 116, 146, 151, 220, 239, 284, 322, 353, 407, 417, 457, 548, 551, 567, 655, 677, 688, 735, 806, 824, 837, 852, 870, 899, 974, 988, 999, 1019, 1040, 1086, 1133, 1157, 1179, 1195, 1206, 1211, 1221, 1226, 1317, 1342, 1352, 1443, 1476, 1484, 1496, 1507, 1541, 1609, 1655, 1729, 2280, 2660, 3069, 3073, 3136, 3152, 3185, 3186, 3192, 3211, 3212
Zero-point energy: 478 kJ/mol
Entropy at 298.15 K (vibrations below 60 cm^-1 counted as 60): 494.7 J/(mol K)
Rotational constants (GHz): 1.440, 0.334, 0.289